# Bond dissociation enthalpies, calculated (gas phase, 298.15 K, some bonds left out, ±0.02 eV)

## CC(=O)OCNCC#N

bond: radicals formed, bond dissociation enthalpy (eV)
C-C: methyl radical ([CH3]) + N#CCNCO[C]=O, 4.116
C-O: acetyl radical (C[C]=O) + N#CCNC[O], 4.399
C-O: CC([O])=O + [CH2]NCC#N, 3.819
C-N: [CH2]OC(C)=O + N#CC[NH], 3.911
C-N: CC(=O)OC[NH] + [CH2]C#N, 3.397
C-C: [CH2]NCOC(C)=O + [C]#N, 4.852
C-H: [CH2]C(=O)OCNCC#N + hydrogen atom ([H]), 4.259
C-H: CC(=O)O[CH]NCC#N + hydrogen atom ([H]), 4.299
N-H: CC(=O)OC[N]CC#N + hydrogen atom ([H]), 4.393
C-H: CC(=O)OCN[CH]C#N + hydrogen atom ([H]), 3.641

## CC(=O)OCNCC(=O)O

C-C: methyl radical ([CH3]) + O=[C]OCNCC(=O)O, 4.057
C-O: acetyl radical (C[C]=O) + [O]CNCC(=O)O, 4.334
C-O: CC([O])=O + [CH2]NCC(=O)O, 3.733
C-N: [CH2]OC(C)=O + [NH]CC(=O)O, 3.783
C-N: CC(=O)OC[NH] + [CH2]C(=O)O, 3.547
C-C: [CH2]NCOC(C)=O + O=[C]O, 3.665
C-O: CC(=O)OCNC[C]=O + hydroxyl radical ([OH]), 4.643
C-H: [CH2]C(=O)OCNCC(=O)O + hydrogen atom ([H]), 4.214
C-H: CC(=O)O[CH]NCC(=O)O + hydrogen atom ([H]), 4.276
N-H: CC(=O)OC[N]CC(=O)O + hydrogen atom ([H]), 4.336
C-H: CC(=O)OCN[CH]C(=O)O + hydrogen atom ([H]), 3.553

## CC(=O)OCNCC1CC1

C-C: methyl radical ([CH3]) + O=[C]OCNCC1CC1, 4.015
C-O: acetyl radical (C[C]=O) + [O]CNCC1CC1, 4.367
C-O: CC([O])=O + [CH2]NCC1CC1, 3.785
C-N: [CH2]OC(C)=O + [NH]CC1CC1, 3.844
C-N: CC(=O)OC[NH] + [CH2]C1CC1, 3.684
C-C: [CH2]NCOC(C)=O + [CH]1CC1, 4.014
C-H: [CH2]C(=O)OCNCC1CC1 + hydrogen atom ([H]), 4.266
C-H: CC(=O)O[CH]NCC1CC1 + hydrogen atom ([H]), 4.229
N-H: CC(=O)OC[N]CC1CC1 + hydrogen atom ([H]), 4.328
C-H: CC(=O)OCN[CH]C1CC1 + hydrogen atom ([H]), 3.994
C-H: CC(=O)OCNC[C]1CC1 + hydrogen atom ([H]), 4.664
C-H: CC(=O)OCNCC1[CH]C1 + hydrogen atom ([H]), 4.723

## CC(=O)OCNCC=O

C-C: methyl radical ([CH3]) + O=[C]OCNCC=O, 4.107
C-O: acetyl radical (C[C]=O) + [O]CNCC=O, 4.378
C-O: CC([O])=O + [CH2]NCC=O, 3.778
C-N: [CH2]OC(C)=O + [NH]CC=O, 3.844
C-N: CC(=O)OC[NH] + [CH2]C=O, 3.478
C-C: [CH2]NCOC(C)=O + formyl radical ([CH]=O), 3.334
C-H: [CH2]C(=O)OCNCC=O + hydrogen atom ([H]), 4.294
C-H: CC(=O)O[CH]NCC=O + hydrogen atom ([H]), 4.239
N-H: CC(=O)OC[N]CC=O + hydrogen atom ([H]), 4.361
C-H: CC(=O)OCN[CH]C=O + hydrogen atom ([H]), 3.400
C-H: CC(=O)OCNC[C]=O + hydrogen atom ([H]), 3.843